**Conformers (computed, isolated molecules, atoms numbered as in the SMILES, hydrogens last, ±0.1 kcal/mol)**

c1ccc2c(c1)CC[C@H]1CCS[C@@H]1C2

conformer,shape,relative energy (kcal/mol)
1,differs in other angles,0.00
2,differs in other angles,3.11

CO/C(CB(O)O)=N/CCF

conformer,shape,relative energy (kcal/mol)
1,C1-O2-C3-C4 180°; O2-C3-C4-B5 -64°; C3-C4-B5-O6 -149°; C4-B5-O6-H17 -178°; C4-B5-O7-H18 0°,0.00
2,C1-O2-C3-C4 180°; O2-C3-C4-B5 62°; C3-C4-B5-O6 145°; C4-B5-O6-H17 178°; C4-B5-O7-H18 1°,0.26
3,C1-O2-C3-C4 180°; O2-C3-C4-B5 -62°; C3-C4-B5-O6 -144°; C4-B5-O6-H17 -178°; C4-B5-O7-H18 -1°,1.18

CO/C(CB(O)O)=N\CCF

conformer,shape,relative energy (kcal/mol)
1,C1-O2-C3-C4 3°; O2-C3-C4-B5 180°; C3-C4-B5-O6 -179°; C4-B5-O6-H17 180°; C4-B5-O7-H18 0°; hydrogen bond O7-H···N8 1.82 Å,0.00
2,C1-O2-C3-C4 4°; O2-C3-C4-B5 179°; C3-C4-B5-O6 -1°; C4-B5-O6-H17 0°; C4-B5-O7-H18 180°; hydrogen bond O6-H···N8 1.81 Å,0.84
3,C1-O2-C3-C4 5°; O2-C3-C4-B5 180°; C3-C4-B5-O6 -179°; C4-B5-O6-H17 0°; C4-B5-O7-H18 0°; hydrogen bond O7-H···N8 1.83 Å,3.79

CC(=O)O[C@H]1CC[C@](CB(O)O)(NN)C1

conformer,shape,relative energy (kcal/mol)
1,C1-C2-O4-C5 -178°; C2-O4-C5-C6 170°; C7-C8-C9-B10 -41°; C8-C9-B10-O11 145°; C9-B10-O11-H26 178°,0.00
2,C1-C2-O4-C5 178°; C2-O4-C5-C6 78°; C7-C8-C9-B10 175°; C8-C9-B10-O11 -151°; C9-B10-O11-H26 3°,1.75
3,C1-C2-O4-C5 -180°; C2-O4-C5-C6 75°; C7-C8-C9-B10 67°; C8-C9-B10-O11 -82°; C9-B10-O11-H26 179°,3.83
4,C1-C2-O4-C5 -180°; C2-O4-C5-C6 166°; C7-C8-C9-B10 -66°; C8-C9-B10-O11 174°; C9-B10-O11-H26 178°; hydrogen bond N13-H···O12 2.18 Å,7.23

CC(=O)O[C@H]1CC[C@@](CB(O)O)(NN)C1

conformer,shape,relative energy (kcal/mol)
1,C1-C2-O4-C5 178°; C2-O4-C5-C6 76°; C7-C8-C9-B10 68°; C8-C9-B10-O11 -74°; C9-B10-O11-H26 6°,0.00
2,C1-C2-O4-C5 176°; C2-O4-C5-C6 165°; C7-C8-C9-B10 66°; C8-C9-B10-O11 -67°; C9-B10-O11-H26 -177°,0.01
3,C1-C2-O4-C5 178°; C2-O4-C5-C6 77°; C7-C8-C9-B10 168°; C8-C9-B10-O11 -103°; C9-B10-O11-H26 178°,0.25
4,C1-C2-O4-C5 -180°; C2-O4-C5-C6 165°; C7-C8-C9-B10 -175°; C8-C9-B10-O11 71°; C9-B10-O11-H26 -178°,1.14
5,C1-C2-O4-C5 177°; C2-O4-C5-C6 171°; C7-C8-C9-B10 64°; C8-C9-B10-O11 -77°; C9-B10-O11-H26 179°,1.77

COC(=O)N1CC[C@H](C(N)=O)CC1=O

conformer,shape,relative energy (kcal/mol)
1,C1-O2-C3-O4 -5°; O2-C3-N5-C6 165°; C7-C8-C9-N10 112°; C8-C9-N10-H23 6°,0.00
2,C1-O2-C3-O4 2°; O2-C3-N5-C6 -173°; C7-C8-C9-N10 -102°; C8-C9-N10-H23 0°; hydrogen bond N10-H···O14 2.24 Å,0.23
3,C1-O2-C3-O4 0°; O2-C3-N5-C6 -177°; C7-C8-C9-N10 137°; C8-C9-N10-H23 176°,0.57
4,C1-O2-C3-O4 -2°; O2-C3-N5-C6 -15°; C7-C8-C9-N10 123°; C8-C9-N10-H23 176°,2.29